Effects of one substituent, calculated (isolated molecules, 298.15 K, from a machine-learned potential, ±0.6 kcal/mol)

**Bond dissociation enthalpy**

substituent: molecule, product, bond dissociation enthalpy (kcal/mol)
- carbamoyl: NC(=O)C(O)(O)Cc1ccc(Cl)cc1, NC(=O)[C](O)O + [CH2]c1ccc(Cl)cc1, 67.2
- 2-hydroxyethyl: OCCC(O)(O)Cc1ccc(Cl)cc1, OCC[C](O)O + [CH2]c1ccc(Cl)cc1, 76.4
- cyanomethyl: N#CCC(O)(O)Cc1ccc(Cl)cc1, N#CC[C](O)O + [CH2]c1ccc(Cl)cc1, 77.6
- methylsulfonyl: CS(=O)(=O)C(O)(O)Cc1ccc(Cl)cc1, CS(=O)(=O)[C](O)O + [CH2]c1ccc(Cl)cc1, 77.6
- H: OC(O)Cc1ccc(Cl)cc1, O[CH]O + [CH2]c1ccc(Cl)cc1, 79.8

**Deprotonation enthalpy**

substituent: molecule, product, deprotonation enthalpy (kcal/mol)
- formyl: CSN1CCC(C=O)C1, CSN1CC[C-](C=O)C1, 358.5
- acetyl: CSN1CCC(C(C)=O)C1, CSN1CC[C-](C(C)=O)C1, 362.0
- methylsulfonyl: CSN1CCC(S(C)(=O)=O)C1, CSN1CC[C-](S(C)(=O)=O)C1, 364.2
- methoxycarbonyl: COC(=O)C1CCN(SC)C1, COC(=O)[C-]1CCN(SC)C1, 365.7
- carbamoyl: CSN1CCC(C(N)=O)C1, CSN1CC[C-](C(N)=O)C1, 370.3

**Proton affinity**

substituent: molecule, product, proton affinity (kcal/mol)
- bromo: CS(=O)(=O)COc1cccc(Br)c1, CS(=O)(=O)C[OH+]c1cccc(Br)c1, 184.0
- mercapto: CS(=O)(=O)COc1cccc(S)c1, CS(=O)(=O)C[OH+]c1cccc(S)c1, 186.3
- acetoxy: CC(=O)Oc1cccc(OCS(C)(=O)=O)c1, CC(=O)Oc1cccc([OH+]CS(C)(=O)=O)c1, 187.8
- ethyl: CCc1cccc(OCS(C)(=O)=O)c1, CCc1cccc([OH+]CS(C)(=O)=O)c1, 188.9
- cyclopropyl: CS(=O)(=O)COc1cccc(C2CC2)c1, CS(=O)(=O)C[OH+]c1cccc(C2CC2)c1, 189.3